Bonds broken and formed, computed (gas phase, 298.15 K, bond dissociation enthalpies in kJ/mol, ±2 kJ/mol)

CCC(C)n1cncn1 + CCl (chloromethane) → C (methane) + CCC(C)n1cnc(Cl)n1
Broken: H-C in CCC(C)n1cncn1 494.8, C-Cl in CCl (chloromethane) 349.7
Formed: H-C in C (methane) 438.0, C-Cl in CCC(C)n1cnc(Cl)n1 419.7
ΔH = 844.5 - 857.7 = -13.2 kJ/mol